Vibrations of N#Cc1ccc(O)cc1S[C@@H]1CCC[C@H]2CC[C@@H]2C1, C16H19NOS (computed, gas phase, harmonic)

Frequencies (harmonic, cm-1): 17, 30, 44, 93, 105, 113, 140, 167, 192, 195, 233, 248, 262, 306, 312, 329, 376, 377, 397, 410, 438, 451, 458, 463, 519, 527, 599, 618, 623, 705, 716, 729, 736, 763, 811, 844, 846, 860, 875, 880, 924, 928, 938, 950, 956, 976, 1031, 1057, 1064, 1073, 1081, 1091, 1128, 1147, 1153, 1165, 1186, 1198, 1213, 1219, 1228, 1248, 1255, 1264, 1266, 1269, 1286, 1296, 1314, 1315, 1327, 1336, 1360, 1371, 1376, 1385, 1397, 1416, 1454, 1485, 1487, 1493, 1497, 1506, 1510, 1521, 1625, 1644, 2275, 3007, 3018, 3024, 3029, 3032, 3034, 3056, 3056, 3060, 3065, 3071, 3081, 3083, 3115, 3126, 3177, 3203, 3220, 3836
Zero-point energy: 199.8 kcal/mol
Entropy at 298.15 K (vibrations below 60 cm^-1 counted as 60): 557.6 J/(mol K)
Rotational constants (GHz): 0.702, 0.180, 0.168